Enthalpies of isomers, computed (isolated molecules, 298.15 K, ±1 kJ/mol):

C10H12O2

{"isomer": "CC(=O)C[C@@H]1C=C[C@H](C=O)C=C1", "enthalpy_above_the_lowest_of_these_kj_per_mol": 0}
{"isomer": "CC(=O)C[C@@H]1C=C[C@@H](C=O)C=C1", "enthalpy_above_the_lowest_of_these_kj_per_mol": 1}

C15H23N

{"isomer": "c1c[nH]c(C[C@@]23CCCC[C@H]2CCCC3)c1", "enthalpy_above_the_lowest_of_these_kj_per_mol": 0}
{"isomer": "c1c[nH]c(C[C@@]23CCCC[C@@H]2CCCC3)c1", "enthalpy_above_the_lowest_of_these_kj_per_mol": 22}

C10H11NO2

{"isomer": "NC(=O)C/C=C\\Oc1ccccc1", "enthalpy_above_the_lowest_of_these_kj_per_mol": 0}
{"isomer": "NC(=O)C/C=C/Oc1ccccc1", "enthalpy_above_the_lowest_of_these_kj_per_mol": 5}

C12H14O2

{"isomer": "C(=C/OC[C@H]1CO1)/Cc1ccccc1", "enthalpy_above_the_lowest_of_these_kj_per_mol": 0}
{"isomer": "C(=C\\OC[C@H]1CO1)/Cc1ccccc1", "enthalpy_above_the_lowest_of_these_kj_per_mol": 1}

C6H7NOS

{"isomer": "C=C(C#N)/C=C/[S@](C)=O", "enthalpy_above_the_lowest_of_these_kj_per_mol": 0}
{"isomer": "C=C(C#N)/C=C\\[S@](C)=O", "enthalpy_above_the_lowest_of_these_kj_per_mol": 26}

C9H8BrCl

{"isomer": "Clc1cccc(/C=C/CBr)c1", "enthalpy_above_the_lowest_of_these_kj_per_mol": 0}
{"isomer": "Clc1cccc(/C=C\\CBr)c1", "enthalpy_above_the_lowest_of_these_kj_per_mol": 5}

C11H13N5O2

{"isomer": "CO[C@H]1C[C@@H](/C=N/O)[C@@H]1/C(C#N)=N/c1cc[nH]n1", "enthalpy_above_the_lowest_of_these_kj_per_mol": 0}
{"isomer": "CO[C@H]1C[C@H](/C=N/O)[C@H]1/C(C#N)=N/c1cc[nH]n1", "enthalpy_above_the_lowest_of_these_kj_per_mol": 7}
{"isomer": "CO[C@H]1C[C@H](/C=N\\O)[C@H]1/C(C#N)=N\\c1cc[nH]n1", "enthalpy_above_the_lowest_of_these_kj_per_mol": 9}
{"isomer": "CO[C@H]1C[C@H](/C=N\\O)[C@H]1/C(C#N)=N/c1cc[nH]n1", "enthalpy_above_the_lowest_of_these_kj_per_mol": 10}

C17H25N3O2S2

{"isomer": "CS[C@]1(Cc2cc(N(C)C)ccc2C(=O)O)C[C@@H]2NCS[C@@H]2[C@H]1N", "enthalpy_above_the_lowest_of_these_kj_per_mol": 0}
{"isomer": "CS[C@]1(Cc2cc(N(C)C)ccc2C(=O)O)C[C@@H]2NCS[C@H]2[C@@H]1N", "enthalpy_above_the_lowest_of_these_kj_per_mol": 19}
{"isomer": "CS[C@]1(Cc2cc(N(C)C)ccc2C(=O)O)C[C@H]2NCS[C@@H]2[C@@H]1N", "enthalpy_above_the_lowest_of_these_kj_per_mol": 31}
{"isomer": "CS[C@]1(Cc2cc(N(C)C)ccc2C(=O)O)C[C@@H]2NCS[C@H]2[C@H]1N", "enthalpy_above_the_lowest_of_these_kj_per_mol": 41}